Reaction enthalpies from bond strengths, computed (gas phase, 298.15 K, bond dissociation enthalpies in kJ/mol, ±2 kJ/mol):

CSC(C[SiH3])OC(C)=O + Cl -> [SiH3]CCl + CSCOC(C)=O
Broken: C-C in CSC(C[SiH3])OC(C)=O 348.8, Cl-H in Cl 431.1
Formed: C-Cl in [SiH3]CCl 334.8, C-H in CSCOC(C)=O 395.7
ΔH = 779.9 - 730.5 = 49.4 kJ/mol

CCC(C)(C)C(C)=O + [H][H] -> CC(=O)C(C)C + CC
Broken: C-C in CCC(C)(C)C(C)=O 318.9, H-H in [H][H] 435.4
Formed: C-H in CC(=O)C(C)C 367.9, C-H in CC 422.8
ΔH = 754.3 - 790.7 = -36.4 kJ/mol